**Tautomeric equilibria (calculated, isolated molecules, 298.15 K, ±0.02 eV)**

{"tautomer_a": "C#Cc1csc(OC(=C)O)n1", "tautomer_b": "C#Cc1csc(OC(C)=O)n1", "delta_h_a_to_b_ev": -0.922, "delta_g_a_to_b_ev": -0.961, "b_at_equilibrium": ">99"}
{"tautomer_a": "C#Cc1csc(=S)[nH]1", "tautomer_b": "C#Cc1csc(S)n1", "delta_h_a_to_b_ev": 0.125, "delta_g_a_to_b_ev": 0.103, "b_at_equilibrium": 2}
{"tautomer_a": "C#Cc1nc(C(=C)O)cs1", "tautomer_b": "C#Cc1nc(C(C)=O)cs1", "delta_h_a_to_b_ev": -0.457, "delta_g_a_to_b_ev": -0.489, "b_at_equilibrium": ">99"}
{"tautomer_a": "C#Cc1nc(NC(=C)O)cs1", "tautomer_b": "C#Cc1nc(NC(C)=O)cs1", "delta_h_a_to_b_ev": -1.110, "delta_g_a_to_b_ev": -1.135, "b_at_equilibrium": ">99"}
{"tautomer_a": "C#Cc1nc(N=C(C)O)cs1", "tautomer_b": "C#Cc1nc(NC(C)=O)cs1", "delta_h_a_to_b_ev": -0.307, "delta_g_a_to_b_ev": -0.343, "b_at_equilibrium": ">99"}